# Vibrations (computed, isolated molecules, harmonic)

## O=C(O)C/C(O)=C/OC(F)(F)F, C5H5F3O4

Frequencies (harmonic, cm-1): 19, 34, 44, 67, 116, 150, 238, 291, 319, 375, 446, 460, 474, 526, 570, 578, 627, 658, 664, 684, 742, 762, 891, 910, 949, 958, 1135, 1161, 1202, 1218, 1226, 1263, 1299, 1314, 1364, 1403, 1440, 1461, 1771, 1832, 3073, 3124, 3255, 3771, 3794
Zero-point energy: 69.6 kcal/mol
Entropy at 298.15 K (vibrations below 60 cm^-1 counted as 60): 454.5 J/(mol K)
Rotational constants (GHz): 2.242, 0.399, 0.387

## O=C(O)C/C(O)=C\OC(F)(F)F, C5H5F3O4

Frequencies (harmonic, cm-1): 15, 42, 46, 80, 126, 194, 243, 333, 351, 406, 433, 455, 531, 537, 543, 620, 625, 669, 681, 690, 711, 816, 880, 905, 930, 976, 1149, 1180, 1212, 1221, 1250, 1284, 1303, 1321, 1331, 1423, 1434, 1461, 1763, 1800, 3040, 3158, 3236, 3667, 3757
Zero-point energy: 69.8 kcal/mol
Entropy at 298.15 K (vibrations below 60 cm^-1 counted as 60): 447.2 J/(mol K)
Rotational constants (GHz): 1.635, 0.506, 0.434

## C#Cc1ccc(CO)s1, C7H6OS

Frequencies (harmonic, cm-1): 43, 90, 130, 177, 264, 316, 368, 424, 470, 503, 565, 591, 608, 672, 678, 697, 760, 821, 898, 965, 1054, 1066, 1164, 1190, 1218, 1255, 1339, 1382, 1423, 1505, 1512, 1578, 2163, 3028, 3103, 3210, 3232, 3462, 3832
Zero-point energy: 68.3 kcal/mol
Entropy at 298.15 K (vibrations below 60 cm^-1 counted as 60): 390.2 J/(mol K)
Rotational constants (GHz): 3.881, 0.829, 0.710

## COC[C@H]1COCO1, C5H10O3

Frequencies (harmonic, cm-1): 58, 88, 112, 181, 232, 268, 343, 410, 472, 730, 753, 886, 944, 979, 995, 1016, 1071, 1098, 1132, 1158, 1183, 1187, 1200, 1221, 1235, 1256, 1286, 1315, 1360, 1385, 1427, 1439, 1483, 1500, 1513, 1518, 1529, 1553, 2988, 2990, 3000, 3027, 3036, 3056, 3078, 3130, 3143, 3149
Zero-point energy: 97.4 kcal/mol
Entropy at 298.15 K (vibrations below 60 cm^-1 counted as 60): 378.0 J/(mol K)
Rotational constants (GHz): 5.249, 1.147, 1.057

## CN(C)c1ccnc(Cc2ccccc2)c1, C14H16N2

Frequencies (harmonic, cm-1): 16, 28, 51, 82, 111, 152, 160, 190, 206, 263, 273, 304, 366, 401, 411, 454, 470, 501, 545, 552, 595, 629, 674, 711, 741, 750, 780, 819, 828, 860, 865, 899, 926, 947, 983, 989, 1000, 1006, 1017, 1021, 1050, 1088, 1096, 1135, 1139, 1155, 1169, 1178, 1191, 1199, 1225, 1251, 1263, 1310, 1320, 1338, 1348, 1366, 1403, 1448, 1467, 1483, 1488, 1491, 1496, 1502, 1520, 1530, 1531, 1546, 1597, 1632, 1649, 1654, 2997, 3002, 3056, 3087, 3090, 3111, 3138, 3148, 3165, 3165, 3177, 3186, 3194, 3204, 3212, 3227
Zero-point energy: 170.1 kcal/mol
Entropy at 298.15 K (vibrations below 60 cm^-1 counted as 60): 503.7 J/(mol K)
Rotational constants (GHz): 0.971, 0.294, 0.260

## CCO[SiH2]CF, C3H9FOSi

Frequencies (harmonic, cm-1): 33, 64, 74, 173, 196, 263, 295, 380, 578, 669, 732, 778, 815, 823, 934, 956, 988, 1031, 1130, 1142, 1187, 1248, 1324, 1327, 1405, 1435, 1472, 1492, 1508, 1532, 2242, 2274, 3020, 3039, 3049, 3069, 3096, 3129, 3137
Zero-point energy: 74.4 kcal/mol
Entropy at 298.15 K (vibrations below 60 cm^-1 counted as 60): 384.6 J/(mol K)
Rotational constants (GHz): 4.642, 1.561, 1.256